Computed bond dissociation enthalpies of CC(=O)OC1CCC(C(C)(C)C)CC1 (gas phase, 298.15 K, ±2 kJ/mol):

| bond | radicals formed | bond dissociation enthalpy (kJ/mol) |
| --- | --- | --- |
| C-C | CC(=O)OC1CC[CH]CC1 + tert-butyl radical, C[C](C)C | 349 |
| C-C | C[C](C)C1CCC(OC(C)=O)CC1 + methyl radical, [CH3] | 358 |
| C-O | CC([O])=O + CC(C)(C)C1CC[CH]CC1 | 381 |
| C-C | methyl radical, [CH3] + CC(C)(C)C1CCC(O[C]=O)CC1 | 391 |
| C-H | CC(=O)OC1CC[C](C(C)(C)C)CC1 + hydrogen atom, [H] | 408 |
| C-H | CC(=O)OC1C[CH]C(C(C)(C)C)CC1 + hydrogen atom, [H] | 412 |
| C-H | [CH2]C(=O)OC1CCC(C(C)(C)C)CC1 + hydrogen atom, [H] | 412 |
| C-H | CC(=O)O[C]1CCC(C(C)(C)C)CC1 + hydrogen atom, [H] | 417 |
| C-H | CC(=O)OC1[CH]CC(C(C)(C)C)CC1 + hydrogen atom, [H] | 418 |
| C-O | acetyl radical, C[C]=O + CC(C)(C)C1CCC([O])CC1 | 421 |
| C-H | [CH2]C(C)(C)C1CCC(OC(C)=O)CC1 + hydrogen atom, [H] | 425 |